Conformers (computed, isolated molecules, atoms numbered as in the SMILES, hydrogens last, from a machine-learned potential, ±0.1 kcal/mol):

C=Cc1cc(Br)cc(C[C@H]2C[C@H]3CCCNC[C@@H]3C2)c1

| conformer | shape | ΔE (kcal/mol) |
| --- | --- | --- |
| 1 | C1-C2-C3-C4 -11°; C7-C8-C9-C10 -97°; C8-C9-C10-C11 62° | 0.00 |
| 2 | C1-C2-C3-C4 171°; C7-C8-C9-C10 -101°; C8-C9-C10-C11 65° | 0.07 |
| 3 | C1-C2-C3-C4 -2°; C7-C8-C9-C10 -97°; C8-C9-C10-C11 61° | 0.22 |
| 4 | C1-C2-C3-C4 -167°; C7-C8-C9-C10 -95°; C8-C9-C10-C11 62° | 0.29 |
| 5 | C1-C2-C3-C4 -4°; C7-C8-C9-C10 -99°; C8-C9-C10-C11 63° | 0.59 |

C=Cc1cc(Br)cc(C[C@H]2C[C@@H]3CCCNC[C@@H]3C2)c1

| conformer | shape | ΔE (kcal/mol) |
| --- | --- | --- |
| 1 | C1-C2-C3-C4 3°; C7-C8-C9-C10 -103°; C8-C9-C10-C11 62° | 0.00 |
| 2 | C1-C2-C3-C4 -4°; C7-C8-C9-C10 100°; C8-C9-C10-C11 -177° | 0.06 |
| 3 | C1-C2-C3-C4 -2°; C7-C8-C9-C10 74°; C8-C9-C10-C11 61° | 0.11 |
| 4 | C1-C2-C3-C4 174°; C7-C8-C9-C10 102°; C8-C9-C10-C11 -177° | 0.15 |
| 5 | C1-C2-C3-C4 168°; C7-C8-C9-C10 -107°; C8-C9-C10-C11 59° | 0.20 |